Calculated bond lengths and angles (gas phase, atoms numbered as in the SMILES, hydrogens last)

O=C[SiH2]CC1CC1

| bond | length (Å) |
| --- | --- |
| O1=C2 | 1.217 |
| C2-Si3 | 1.916 |
| Si3-C4 | 1.864 |
| C4-C5 | 1.512 |
| C5-C6 | 1.501 |
| C6-C7 | 1.506 |
| C7-C5 | 1.504 |

| angle | value (degrees) |
| --- | --- |
| O1-C2-Si3 | 121.8 |
| C2-Si3-C4 | 109.6 |
| Si3-C4-C5 | 112.5 |
| C4-C5-C6 | 119.9 |
| C4-C5-C7 | 119.6 |
| C6-C5-C7 | 60.1 |
| C5-C6-C7 | 60.0 |
| C6-C7-C5 | 59.8 |

O=C[SiH2]CCC(=O)O

| bond | length (Å) |
| --- | --- |
| O1=C2 | 1.219 |
| C2-Si3 | 1.910 |
| Si3-C4 | 1.883 |
| C4-C5 | 1.527 |
| C5-C6 | 1.498 |
| C6=O7 | 1.209 |
| C6-O8 | 1.341 |

| angle | value (degrees) |
| --- | --- |
| O1-C2-Si3 | 120.0 |
| C2-Si3-C4 | 109.3 |
| Si3-C4-C5 | 116.2 |
| C4-C5-C6 | 112.5 |
| C5-C6-O7 | 124.7 |
| C5-C6-O8 | 112.9 |
| O7-C6-O8 | 122.4 |